Relaxed molecules, computed positions (Å). Atoms in the order of the SMILES, hydrogens last

## C[S@](=O)/C=C/C=C\C=C/[Si](C)(C)C

C4=C5 E: S2 and C6 on opposite sides
C6=C7 Z: C5 and C8 on the same side
C8=C9 Z: C7 and Si10 on the same side

Positions:
C1 -2.775 1.701 -5.184
S2 -1.251 2.409 -4.542
O3 -0.165 1.453 -4.860
C4 -1.654 2.200 -2.831
C5 -0.877 1.425 -2.064
C6 -1.098 1.240 -0.645
C7 -0.351 0.462 0.169
C8 0.803 -0.323 -0.228
C9 1.540 -1.073 0.618
Si10 1.326 -1.297 2.465
C11 1.448 0.345 3.353
C12 -0.312 -2.112 2.855
C13 2.714 -2.407 3.036
H14 -3.621 2.287 -4.827
H15 -2.839 0.669 -4.845
H16 -2.716 1.750 -6.268
H17 -2.491 2.780 -2.458
H18 -0.055 0.919 -2.557
H19 -1.937 1.775 -0.214
H20 -0.636 0.418 1.213
H21 1.075 -0.294 -1.277
H22 2.372 -1.604 0.162
H23 2.382 0.849 3.105
H24 1.425 0.194 4.433
H25 0.630 1.017 3.093
H26 -1.159 -1.520 2.507
H27 -0.420 -2.249 3.933
H28 -0.377 -3.093 2.385
H29 2.680 -3.372 2.528
H30 3.688 -1.958 2.833
H31 2.650 -2.593 4.109

## C=C[C@H](CC(C)=O)OC/C=C/N(C)C

C3 [C@H]: H18, C4, O8 anticlockwise seen from C2
C10=C11 E: C9 and N12 on opposite sides

Positions:
C1 -3.573 1.522 -1.794
C2 -2.407 1.126 -2.304
C3 -1.143 1.036 -1.509
C4 -0.040 1.932 -2.051
C5 1.164 1.823 -1.130
C6 2.382 1.130 -1.666
O7 1.104 2.251 0.002
O8 -0.622 -0.289 -1.549
C9 -1.209 -1.152 -0.568
C10 -0.612 -0.941 0.782
C11 0.158 -1.876 1.359
N12 0.740 -1.823 2.611
C13 0.700 -0.541 3.281
C14 2.009 -2.510 2.732
H15 -3.655 1.809 -0.754
H16 -4.468 1.575 -2.396
H17 -2.333 0.830 -3.345
H18 -1.339 1.335 -0.474
H19 0.206 1.628 -3.069
H20 -0.382 2.966 -2.056
H21 2.725 1.624 -2.576
H22 2.099 0.110 -1.934
H23 3.173 1.122 -0.921
H24 -2.292 -0.998 -0.569
H25 -1.013 -2.166 -0.913
H26 -0.785 0.009 1.271
H27 0.340 -2.809 0.836
H28 1.155 -0.642 4.264
H29 1.231 0.237 2.718
H30 -0.333 -0.224 3.412
H31 2.237 -2.670 3.784
H32 2.835 -1.946 2.281
H33 1.946 -3.480 2.243

## N#C/C(=C/CCO)C1CC1

C3=C4 E: C2 and C5 on opposite sides

Positions:
N1 2.902 -1.584 1.294
C2 1.924 -1.201 0.805
C3 0.737 -0.687 0.173
C4 -0.407 -1.371 0.343
C5 -1.737 -1.008 -0.236
C6 -2.593 -0.207 0.733
O7 -1.983 1.065 0.887
C8 0.900 0.557 -0.611
C9 2.120 0.740 -1.483
C10 1.972 1.549 -0.232
H11 -0.371 -2.255 0.968
H12 -1.626 -0.430 -1.152
H13 -2.275 -1.922 -0.492
H14 -3.603 -0.105 0.327
H15 -2.657 -0.728 1.693
H16 -2.440 1.544 1.580
H17 -0.024 0.984 -0.965
H18 1.975 1.227 -2.435
H19 2.854 -0.051 -1.477
H20 1.717 2.593 -0.321
H21 2.611 1.295 0.600

## CC(=O)C(=O)/C=C/[C@H](O)Br

C8 [C@H]: H16, O9, Br10 anticlockwise seen from C7
C6=C7 E: C4 and C8 on opposite sides

Positions:
C1 0.789 -2.318 2.444
C2 1.056 -1.312 1.368
O3 2.159 -0.941 1.041
C4 -0.179 -0.741 0.653
O5 -1.281 -1.153 0.955
C6 0.072 0.286 -0.379
C7 -0.962 0.836 -1.021
C8 -0.817 1.872 -2.069
O9 0.505 2.128 -2.342
Br10 -1.740 3.510 -1.395
H11 0.242 -3.163 2.029
H12 0.148 -1.880 3.208
H13 1.730 -2.644 2.874
H14 1.093 0.567 -0.585
H15 -1.973 0.532 -0.780
H16 -1.402 1.636 -2.956
H17 0.557 2.784 -3.041

## CC#CC[C@](N)(O)SC

Positions:
C1 -1.968 0.169 2.946
C2 -1.082 -0.270 1.872
C3 -0.339 -0.629 0.993
C4 0.542 -1.047 -0.091
C5 0.222 -0.364 -1.427
N6 -1.126 -0.568 -1.908
O7 1.121 -0.943 -2.333
S8 0.387 1.455 -1.371
C9 1.991 1.615 -0.570
H10 -2.259 -0.671 3.574
H11 -1.475 0.909 3.574
H12 -2.872 0.619 2.539
H13 1.584 -0.865 0.167
H14 0.445 -2.121 -0.266
H15 -1.282 -1.563 -2.020
H16 -1.793 -0.218 -1.231
H17 0.958 -0.521 -3.183
H18 2.307 2.645 -0.718
H19 1.926 1.413 0.497
H20 2.714 0.955 -1.043

## CCC(=N)OCB(O)O

Positions:
C1 -1.244 2.305 0.147
C2 -0.130 1.831 1.079
C3 0.773 0.837 0.409
N4 1.988 0.975 0.069
O5 0.112 -0.312 0.157
C6 0.848 -1.337 -0.538
B7 -0.105 -2.586 -0.683
O8 0.354 -3.674 -1.354
O9 -1.357 -2.589 -0.153
H10 -1.860 1.468 -0.175
H11 -0.827 2.779 -0.740
H12 -1.883 3.027 0.651
H13 -0.562 1.363 1.965
H14 0.472 2.676 1.411
H15 2.316 1.896 0.335
H16 1.181 -0.954 -1.503
H17 1.756 -1.575 0.019
H18 -0.298 -4.378 -1.384
H19 -1.533 -1.754 0.288